A relaxed molecule: calculated positions (Å); atoms in the order of the SMILES, hydrogens last

# C=CC[C@H](Cl)Cc1ccco1

22
C=CC[C@H](Cl)Cc1ccco1
C 1.730 -2.965 -1.712
C 1.232 -2.260 -0.700
C 0.554 -0.936 -0.849
C -0.880 -0.935 -0.344
Cl -1.885 -2.022 -1.358
C -1.517 0.453 -0.359
C -0.841 1.388 0.576
C -0.163 2.552 0.411
C 0.257 2.968 1.716
C -0.194 2.021 2.572
O -0.865 1.047 1.897
H 1.664 -2.604 -2.730
H 2.209 -3.920 -1.552
H 1.302 -2.654 0.309
H 0.565 -0.620 -1.893
H 1.094 -0.180 -0.270
H -0.930 -1.350 0.661
H -1.461 0.864 -1.367
H -2.571 0.358 -0.098
H 0.012 3.052 -0.525
H 0.814 3.849 1.979
H -0.128 1.894 3.636